Calculated tautomeric equilibria (gas phase, 298.15 K, from a machine-learned potential, ±2 kJ/mol)

tautomer A: tautomer B, ΔH (A to B) (kJ/mol), ΔG (A to B) (kJ/mol)
CC(O)=NCC(O)C#N: CC(=O)NCC(O)C#N, -60, -58
C=C(O)NCC(O)C#N: CC(=O)NCC(O)C#N, -113, -114
C=C(O)c1cccc(OCCN)c1: CC(=O)c1cccc(OCCN)c1, -54, -55
C#CCC1C=CC(CC(=C)O)C=C1: C#CCC1C=CC(CC(C)=O)C=C1, -50, -51
C#CCC1C=CC(C=C(C)O)C=C1: C#CCC1C=CC(CC(C)=O)C=C1, -42, -45